Calculated bond lengths and angles (isolated molecules, atoms numbered as in the SMILES, hydrogens last):

C#CCO[SiH2]c1ccccc1:

bond: length (Å)
C1#C2: 1.205
C2-C3: 1.467
C3-O4: 1.415
O4-Si5: 1.648
Si5-C6: 1.858
C6:C7: 1.400
C7:C8: 1.391
C8:C9: 1.390
C9:C10: 1.392
C10:C11: 1.390
C11:C6: 1.402

angle: value (degrees)
C1-C2-C3: 178.4
C2-C3-O4: 112.9
C3-O4-Si5: 122.7
O4-Si5-C6: 110.9
Si5-C6-C7: 120.8
Si5-C6-C11: 121.0
C7-C6-C11: 118.1
C6-C7-C8: 121.0
C7-C8-C9: 119.9
C8-C9-C10: 120.0
C9-C10-C11: 119.9
C10-C11-C6: 121.0

C#CC[SiH2]OCB(O)O:

bond: length (Å)
C1#C2: 1.207
C2-C3: 1.456
C3-Si4: 1.874
Si4-O5: 1.629
O5-C6: 1.434
C6-B7: 1.583
B7-O8: 1.360
B7-O9: 1.354

angle: value (degrees)
C1-C2-C3: 176.6
C2-C3-Si4: 109.9
C3-Si4-O5: 105.3
Si4-O5-C6: 125.6
O5-C6-B7: 109.4
C6-B7-O8: 118.3
C6-B7-O9: 121.3
O8-B7-O9: 120.5

C#CC[SiH2]OCC(F)(F)F:

bond: length (Å)
C1#C2: 1.206
C2-C3: 1.456
C3-Si4: 1.871
Si4-O5: 1.648
O5-C6: 1.395
C6-C7: 1.512
C7-F8: 1.336
C7-F9: 1.341
C7-F10: 1.330

angle: value (degrees)
C1-C2-C3: 175.7
C2-C3-Si4: 108.2
C3-Si4-O5: 111.3
Si4-O5-C6: 126.2
O5-C6-C7: 111.0
C6-C7-F8: 110.1
C6-C7-F9: 111.2
C6-C7-F10: 112.4
F8-C7-F9: 107.6
F8-C7-F10: 108.0
F9-C7-F10: 107.3

C#CC[SiH2]OCC=O:

bond: length (Å)
C1#C2: 1.207
C2-C3: 1.456
C3-Si4: 1.871
Si4-O5: 1.649
O5-C6: 1.391
C6-C7: 1.505
C7=O8: 1.205

angle: value (degrees)
C1-C2-C3: 175.7
C2-C3-Si4: 108.3
C3-Si4-O5: 112.3
Si4-O5-C6: 126.2
O5-C6-C7: 113.9
C6-C7-O8: 123.5